Bonds broken and formed, calculated (isolated molecules, 298.15 K, bond dissociation enthalpies in kJ/mol, ±2 kJ/mol)

Clc1ccncc1 + Cl → ClCl + c1ccncc1: ΔH 122.5 kJ/mol
  broken: Cl-C in Clc1ccncc1 401.6, Cl-H in Cl 431.1
  formed: Cl-Cl in ClCl 242.0, C-H in c1ccncc1 468.2

FC(F)(F)c1cc(-c2ccccc2)ccn1 + O → Oc1ccnc(C(F)(F)F)c1 + c1ccccc1: ΔH 47.8 kJ/mol
  broken: C-C in FC(F)(F)c1cc(-c2ccccc2)ccn1 496.1, O-H in O 496.4
  formed: C-O in Oc1ccnc(C(F)(F)F)c1 473.7, C-H in c1ccccc1 471.0

Fc1cc(C(F)(F)F)ccn1 + C → CC(F)(F)F + Fc1ccccn1: ΔH -11.8 kJ/mol
  broken: C-C in Fc1cc(C(F)(F)F)ccn1 452.9, C-H in C 438.0
  formed: C-C in CC(F)(F)F 430.4, C-H in Fc1ccccn1 472.3